## Calculated tautomers (isolated molecules, 298.15 K, ±2 kJ/mol)

tautomer A: tautomer B; ΔH (A to B) (kJ/mol); ΔG (A to B) (kJ/mol)
- C=CCNC(=O)OC=C(O)OC: C=CCNC(=O)OCC(=O)OC; -119.4; -118.3
- C=CCN=C(O)OC=C(O)OC: C=CCNC(=O)OCC(=O)OC; -184.1; -186.5
- C=CCN=C(O)OCC(=O)OC: C=CCNC(=O)OCC(=O)OC; -79.8; -81.9
- CSc1ccc(=O)[nH]c1: CSc1ccc(O)nc1; -2.3; -1.7
- COC(=O)C1C=CC=C2C=C(Br)N=C21: COC(=O)c1cccc2cc(Br)[nH]c12; -176.2; -172.9
- C=C(O)CC(O)=CC(O)=CCO: CC(=O)CC(=O)CC(=O)CCO; -105.6; -107.1
- C=C(O)C=C(O)CC(O)=CCO: CC(=O)CC(=O)CC(=O)CCO; -108.9; -110.0
- CC(=O)CC(O)=CC(=O)CCO: CC(=O)CC(=O)CC(=O)CCO; -0.8; 2.5
- CC(=O)C=C(O)CC(=O)CCO: CC(=O)CC(=O)CC(=O)CCO; 2.3; 3.6